Computed conformers (isolated molecules, atoms numbered as in the SMILES, hydrogens last, ±0.4 kJ/mol)

O=C1CC[C@H](C(F)(F)F)C[C@@H]1c1ccccc1

| conformer | shape | ΔE (kJ/mol) |
| --- | --- | --- |
| 1 | C4-C5-C6-F7 -62°; C10-C11-C12-C13 -68° | 0.00 |
| 2 | C4-C5-C6-F7 -177°; C10-C11-C12-C13 -71° | 12.73 |
| 3 | C4-C5-C6-F7 -61°; C10-C11-C12-C13 0° | 15.05 |
| 4 | C4-C5-C6-F7 58°; C10-C11-C12-C13 137° | 15.91 |

C/C(O)=C\O

| conformer | shape | ΔE (kJ/mol) |
| --- | --- | --- |
| 1 | C1-C2-O3-H9 -177°; C2-C4-O5-H11 -137° | 0.00 |
| 2 | C1-C2-O3-H9 -180°; C2-C4-O5-H11 -1° | 1.61 |
| 3 | C1-C2-O3-H9 24°; C2-C4-O5-H11 152° | 2.92 |
| 4 | C1-C2-O3-H9 49°; C2-C4-O5-H11 2° | 5.60 |

11
C/C(O)=C\O conformer 1, 0.00 kJ/mol
C 0.204 -1.037 -0.943
C 0.449 0.113 -0.035
O 1.742 0.567 -0.109
C -0.450 0.653 0.788
O -1.712 0.107 0.924
H -0.843 -1.319 -0.920
H 0.489 -0.771 -1.961
H 0.811 -1.889 -0.641
H 1.865 1.275 0.528
H -0.202 1.483 1.441
H -2.354 0.817 0.928

11
C/C(O)=C\O conformer 2, 1.61 kJ/mol
C -0.586 0.661 0.965
C -0.204 -0.406 0.002
O -0.965 -1.540 0.195
C 0.734 -0.335 -0.944
O 1.540 0.742 -1.220
H -0.476 0.298 1.986
H -1.630 0.939 0.822
H 0.020 1.558 0.859
H -0.692 -2.212 -0.434
H 0.942 -1.165 -1.603
H 1.317 1.462 -0.627

11
C/C(O)=C\O conformer 3, 2.92 kJ/mol
C 0.315 0.853 0.919
C 0.179 -0.407 0.139
O 0.795 -1.533 0.645
C -0.467 -0.527 -1.018
O -1.111 0.555 -1.583
H -0.161 1.674 0.392
H -0.157 0.755 1.899
H 1.368 1.091 1.075
H 0.897 -1.422 1.592
H -0.538 -1.478 -1.526
H -1.119 0.439 -2.533

11
C/C(O)=C\O conformer 4, 5.60 kJ/mol
C 0.898 -0.654 0.442
C -0.073 0.005 -0.478
O 0.069 -0.298 -1.823
C -1.003 0.903 -0.154
O -1.234 1.428 1.088
H 0.724 -0.404 1.487
H 1.920 -0.370 0.189
H 0.826 -1.741 0.360
H 0.130 -1.251 -1.916
H -1.658 1.314 -0.905
H -0.599 1.067 1.710

C[C@H](c1cnc(S(C)(=O)=O)[nH]1)[C@]12CCCC[C@H]1CNCCC2

| conformer | shape | ΔE (kJ/mol) |
| --- | --- | --- |
| 1 | C1-C2-C3-C4 145°; N5-C6-S7-C8 -52°; C1-C2-C12-C13 -44°; C2 on C12 axial; C22 on C12 equatorial; C18 on C17 axial | 0.00 |
| 2 | C1-C2-C3-C4 -30°; N5-C6-S7-C8 -64°; C1-C2-C12-C13 -45°; C2 on C12 axial; C22 on C12 equatorial; C18 on C17 axial | 1.24 |
| 3 | C1-C2-C3-C4 -28°; N5-C6-S7-C8 -55°; C1-C2-C12-C13 -49°; C2 on C12 axial; C22 on C12 equatorial; C18 on C17 axial | 13.66 |
| 4 | C1-C2-C3-C4 -26°; N5-C6-S7-C8 55°; C1-C2-C12-C13 -76°; C2 on C12 equatorial; C22 on C12 axial; C18 on C17 equatorial | 19.32 |
| 5 | C1-C2-C3-C4 124°; N5-C6-S7-C8 2°; C1-C2-C12-C13 64° | 20.25 |

C[C@H](c1cnc(S(C)(=O)=O)[nH]1)[C@]12CCCC[C@@H]1CNCCC2

| conformer | shape | ΔE (kJ/mol) |
| --- | --- | --- |
| 1 | C1-C2-C3-C4 87°; N5-C6-S7-C8 27°; C1-C2-C12-C13 -70°; C2 on C12 axial; C22 on C12 equatorial; C18 on C17 equatorial; hydrogen bond N11-H···N19 1.80 Å | 0.00 |
| 2 | C1-C2-C3-C4 -55°; N5-C6-S7-C8 56°; C1-C2-C12-C13 -68°; C2 on C12 axial; C22 on C12 equatorial; C18 on C17 equatorial | 23.40 |
| 3 | C1-C2-C3-C4 122°; N5-C6-S7-C8 -56°; C1-C2-C12-C13 63° | 27.09 |